Geometry and vibrations, calculated (isolated molecules, Å, at the energy minimum)

**CC(=O)OC/C(=N/O)c1ccc(Cl)cc1, C10H10ClNO3**

Vibrational wavenumbers, cm⁻¹: 28, 33, 58, 63, 80, 96, 148, 181, 205, 273, 301, 320, 342, 364, 394, 414, 434, 490, 500, 592, 596, 607, 640, 665, 687, 751, 777, 842, 851, 876, 971, 976, 987, 992, 1035, 1052, 1072, 1090, 1108, 1127, 1132, 1208, 1259, 1286, 1297, 1328, 1341, 1376, 1402, 1417, 1441, 1480, 1487, 1503, 1533, 1613, 1643, 1692, 1801, 3066, 3090, 3142, 3153, 3183, 3202, 3209, 3218, 3230, 3838
Zero-point energy: 118.1 kcal/mol
Entropy at 298.15 K (vibrations below 60 cm^-1 counted as 60): 513.1 J/(mol K)
Rotational constants (GHz): 0.659, 0.362, 0.260

25
C10H10ClNO3
H 0.1423 2.6134 -2.1019
C -1.0263 -0.0020 -0.2627
C 2.4474 -0.7711 0.1337
C 3.2515 -0.1832 1.2520
H -2.4070 0.1888 1.3710
C -0.8624 -1.4668 -0.1465
C -0.4122 2.0764 -1.3471
H 0.8914 -1.8982 -1.3238
C -0.3017 0.6964 -1.2313
H 2.6376 0.5363 1.7906
C -1.8501 0.7134 0.6111
Cl -1.3784 4.4821 -0.5988
O -3.0531 -1.7885 0.1753
H 0.3634 0.1702 -1.9008
C 0.5040 -2.0628 -0.3206
H 4.1307 0.3055 0.8488
C -1.2400 2.7625 -0.4711
H -3.5954 -2.5694 0.3070
O 1.4015 -1.4692 0.6273
O 2.6809 -0.6437 -1.0400
N -1.7734 -2.3396 0.0848
H -2.5869 2.6492 1.1902
H 3.5362 -0.9650 1.9522
H 0.4560 -3.1275 -0.1128
C -1.9560 2.0929 0.5133

**CC(=O)OC/C(=N\O)c1ccc(Cl)cc1, C10H10ClNO3**

Vibrational wavenumbers, cm⁻¹: 28, 39, 61, 66, 89, 99, 125, 194, 211, 273, 287, 308, 339, 358, 409, 416, 430, 492, 517, 528, 580, 609, 641, 673, 712, 733, 777, 839, 844, 859, 961, 969, 985, 1004, 1035, 1044, 1072, 1086, 1109, 1123, 1125, 1199, 1266, 1297, 1309, 1319, 1331, 1382, 1408, 1422, 1429, 1477, 1481, 1487, 1535, 1611, 1646, 1685, 1808, 3062, 3088, 3139, 3144, 3183, 3198, 3205, 3214, 3219, 3847
Zero-point energy: 117.9 kcal/mol
Entropy at 298.15 K (vibrations below 60 cm^-1 counted as 60): 512.3 J/(mol K)
Rotational constants (GHz): 0.835, 0.330, 0.269

25
C10H10ClNO3
H 1.7854 2.4101 -2.4347
H 2.7732 -2.0980 0.2777
C 1.1157 1.5544 -2.4652
O -1.1153 1.5392 -1.5537
C 0.0698 1.6736 -1.4016
H -3.2028 1.5183 2.8307
H -1.1126 2.6611 0.6550
H -1.1276 -3.6740 -0.4908
C 1.7012 -1.9693 0.2833
C 1.1285 -0.7817 0.7212
N -1.9262 0.5031 1.9384
H -2.1390 -1.5439 0.2964
C 0.8767 -2.9985 -0.1498
H 1.7062 0.6592 -2.2733
C -1.0668 -1.6725 0.2969
H 1.7699 0.0204 1.0567
O 0.6306 1.9348 -0.1987
C -0.5056 -2.8624 -0.1441
H 0.6366 1.4769 -3.4342
H 0.2646 2.3780 1.7300
C -0.2961 1.9821 0.8860
O -2.4173 1.7563 2.3343
C -0.2583 -0.6227 0.7353
C -0.8752 0.6288 1.2182
Cl 1.5845 -4.4734 -0.7142

**CC(=O)OC/C(C)=N\O, C5H9NO3**

Vibrational wavenumbers, cm⁻¹: 39, 48, 84, 94, 210, 232, 289, 294, 306, 383, 404, 493, 509, 602, 611, 686, 802, 859, 954, 976, 1013, 1044, 1073, 1096, 1104, 1268, 1298, 1312, 1376, 1394, 1413, 1430, 1470, 1480, 1485, 1488, 1498, 1715, 1805, 3047, 3066, 3088, 3115, 3142, 3143, 3157, 3184, 3851
Zero-point energy: 90.7 kcal/mol
Entropy at 298.15 K (vibrations below 60 cm^-1 counted as 60): 418.0 J/(mol K)
Rotational constants (GHz): 3.512, 0.908, 0.844

18
C5H9NO3
C -0.9944 0.9239 -0.9897
H -0.8062 -1.5319 -0.5318
O -0.4984 0.3635 -1.9317
O 0.6436 -3.1580 0.7637
H 1.6665 0.7828 -0.3434
H 2.7461 0.0495 0.8558
O -1.0821 0.3753 0.2399
H 1.2263 -3.9026 0.9239
C -0.5709 -0.9552 0.3600
C -1.5778 2.3038 -1.0001
H -1.5609 2.6927 -2.0114
N 1.5373 -2.0672 0.8137
C 1.7118 0.2872 0.6261
H -1.0888 -1.3941 1.2087
H 1.3222 0.9760 1.3751
C 0.9134 -0.9728 0.6036
H -2.5954 2.2808 -0.6175
H -0.9925 2.9465 -0.3451

**CC(=O)OC/C(CCl)=N\O, C5H8ClNO3**

Vibrational wavenumbers, cm⁻¹: 27, 56, 70, 87, 109, 140, 233, 289, 290, 355, 396, 412, 486, 533, 613, 616, 702, 743, 814, 866, 920, 1003, 1008, 1046, 1075, 1107, 1176, 1269, 1285, 1314, 1324, 1384, 1408, 1422, 1472, 1481, 1486, 1490, 1707, 1802, 3066, 3090, 3113, 3141, 3146, 3182, 3184, 3846
Zero-point energy: 85.5 kcal/mol
Entropy at 298.15 K (vibrations below 60 cm^-1 counted as 60): 444.8 J/(mol K)
Rotational constants (GHz): 1.268, 0.907, 0.610

18
C5H8ClNO3
C 1.2561 -0.9030 0.5551
H -1.3466 -0.8284 0.8425
N -1.5238 2.1623 -0.0511
H 2.0885 -2.5949 1.5259
O 0.8533 -0.5179 -0.6731
O -0.6439 3.1747 -0.4535
C 0.3928 0.8305 -0.7651
H -2.7654 0.2225 0.6231
H 1.0777 1.5006 -0.2511
O 1.1839 -0.1912 1.5232
H -1.1492 3.9702 -0.2734
H 0.3935 1.0652 -1.8267
C -0.9901 1.0120 -0.2046
C 1.7659 -2.3107 0.5312
H 0.9751 -2.9743 0.1863
C -1.8515 -0.1434 0.1697
H 2.5915 -2.3906 -0.1722
Cl -2.3080 -1.0837 -1.2860

**C/C(C#N)=N/O, C3H4N2O**

Vibrational wavenumbers, cm⁻¹: 156, 165, 258, 292, 296, 436, 474, 624, 655, 750, 989, 1063, 1066, 1270, 1398, 1429, 1486, 1492, 1676, 2276, 3055, 3127, 3164, 3835
Zero-point energy: 44.9 kcal/mol
Entropy at 298.15 K (vibrations below 60 cm^-1 counted as 60): 328.2 J/(mol K)
Rotational constants (GHz): 4.396, 3.882, 2.088

10
C3H4N2O
H -0.3883 -2.0597 0.3030
N -1.2426 0.3743 -2.2960
C -0.7043 0.2484 -1.2790
N 0.1925 0.9512 0.8135
H 0.9544 -1.3684 1.2382
O -0.3096 2.1647 0.3779
C 0.4533 -1.3696 0.2752
C -0.0203 0.0121 -0.0325
H 1.1421 -1.7131 -0.4948
H -0.0773 2.7602 1.0946

**CC(C)(C)/C(CCCl)=N\O, C7H14ClNO**

Vibrational wavenumbers, cm⁻¹: 41, 90, 107, 122, 197, 227, 237, 258, 259, 304, 319, 327, 351, 384, 408, 420, 470, 620, 639, 691, 787, 798, 867, 954, 955, 968, 990, 1015, 1040, 1060, 1086, 1156, 1169, 1245, 1255, 1262, 1303, 1316, 1379, 1397, 1399, 1406, 1432, 1476, 1485, 1498, 1500, 1501, 1507, 1518, 1533, 1692, 3034, 3035, 3040, 3051, 3088, 3100, 3102, 3115, 3118, 3122, 3160, 3163, 3182, 3842
Zero-point energy: 129.5 kcal/mol
Entropy at 298.15 K (vibrations below 60 cm^-1 counted as 60): 449.4 J/(mol K)
Rotational constants (GHz): 1.848, 0.561, 0.478

24
C7H14ClNO
C -0.5493 0.2438 0.0182
O -1.5518 0.0105 -1.9892
H -0.0500 -2.4581 -0.0684
H -2.7838 0.7505 1.6700
H 0.1883 1.4500 1.6187
H 1.5904 1.3341 -1.3141
H 0.6705 0.3735 -2.4777
C 0.7169 -0.4639 -0.4629
C -1.9420 1.4257 1.7696
H -0.4708 -0.0813 2.1268
H -2.4122 0.2746 -2.3219
Cl -1.9118 1.9813 3.4720
H -0.3168 -1.9120 -1.7276
H -2.1167 2.2999 1.1533
C 0.3816 -1.8961 -0.8977
N -1.6079 0.4756 -0.6645
C 1.3396 0.3192 -1.6255
C 1.7635 -0.5514 0.6517
H 2.6437 -1.0609 0.2602
H 2.2621 -0.1748 -1.9337
H 2.0790 0.4317 0.9988
H 1.3004 -2.3993 -1.2016
H 1.4061 -1.1225 1.5077
C -0.6290 0.7499 1.4377